Heats of reaction, computed (gas phase, 298.15 K, from a machine-learned potential, ±3 kJ/mol)

| reaction | ΔH (kJ/mol) |
| --- | --- |
| CSC=COCC=O + C=CC=C ⇌ CSC1CC=CCC1OCC=O | -157.9 |
| CSC=COCC=O + C ⇌ C=O + CCOC=CSC | 27.9 |
| CSC=COCC=O + C#N ⇌ CSC=COCC(O)C#N | -59.6 |
| CSC=COCC=O + O ⇌ CSC(O)COCC=O | -34.6 |
| CSC=COCC=O + Cl ⇌ CSCC(Cl)OCC=O | -66.1 |
| CSC=COCC=O + ClCl ⇌ CSC=COC(Cl)C=O + Cl | -121.3 |
| CSC=COCC=O + OO ⇌ CSC=COCC(=O)O + O | -363.6 |
| CSC=COCC=O + BrBr ⇌ CSC(Br)C(Br)OCC=O | -103.4 |